## Computed conformers (isolated molecules, atoms numbered as in the SMILES, hydrogens last, machine-learned potential, ±0.004 eV)

### COc1ccc(/C(=C/P(C)C)C2CC2)cc1

conformer,shape,energy above the lowest (eV)
1,C1-O2-C3-C4 -179°; C5-C6-C7-C8 106°; C7-C8-P9-C10 139°; C6-C7-C12-C13 27°,0.000
2,C1-O2-C3-C4 1°; C5-C6-C7-C8 -150°; C7-C8-P9-C10 -163°; C6-C7-C12-C13 126°,0.015
3,C1-O2-C3-C4 -179°; C5-C6-C7-C8 119°; C7-C8-P9-C10 -78°; C6-C7-C12-C13 -60°,0.018
4,C1-O2-C3-C4 -179°; C5-C6-C7-C8 40°; C7-C8-P9-C10 104°; C6-C7-C12-C13 26°,0.041
5,C1-O2-C3-C4 -180°; C5-C6-C7-C8 144°; C7-C8-P9-C10 130°; C6-C7-C12-C13 -113°,0.045

### COc1ccc(/C(=C\P(C)C)C2CC2)cc1

conformer,shape,energy above the lowest (eV)
1,C1-O2-C3-C4 -180°; C5-C6-C7-C8 45°; C7-C8-P9-C10 155°; C6-C7-C12-C13 -166°,0.000
2,C1-O2-C3-C4 -1°; C5-C6-C7-C8 52°; C7-C8-P9-C10 156°; C6-C7-C12-C13 151°,0.027
3,C1-O2-C3-C4 0°; C5-C6-C7-C8 127°; C7-C8-P9-C10 -57°; C6-C7-C12-C13 -81°,0.034
4,C1-O2-C3-C4 1°; C5-C6-C7-C8 -129°; C7-C8-P9-C10 -160°; C6-C7-C12-C13 -96°,0.044

### C=CCC[SiH2]c1ccc(C(F)(F)F)cc1

conformer,shape,energy above the lowest (eV)
1,C1-C2-C3-C4 125°; C2-C3-C4-Si5 -62°; C3-C4-Si5-C6 -50°; C4-Si5-C6-C7 102°; C8-C9-C10-F11 -148°,0.000
2,C1-C2-C3-C4 119°; C2-C3-C4-Si5 179°; C3-C4-Si5-C6 59°; C4-Si5-C6-C7 74°; C8-C9-C10-F11 145°,0.014
3,C1-C2-C3-C4 118°; C2-C3-C4-Si5 179°; C3-C4-Si5-C6 60°; C4-Si5-C6-C7 76°; C8-C9-C10-F11 -26°,0.014
4,C1-C2-C3-C4 -118°; C2-C3-C4-Si5 180°; C3-C4-Si5-C6 61°; C4-Si5-C6-C7 76°; C8-C9-C10-F11 146°,0.015
5,C1-C2-C3-C4 0°; C2-C3-C4-Si5 -180°; C3-C4-Si5-C6 -60°; C4-Si5-C6-C7 102°; C8-C9-C10-F11 -153°,0.016

### COC(=O)[C@@]1([C@@H](O)c2ccccc2)C[C@@H](NCC(N)=O)CCO1

conformer,shape,energy above the lowest (eV)
1,C1-O2-C3-O4 6°; O2-C3-C5-C6 105°; C3-C5-C6-O7 -174°; C5-C6-O7-H28 45°; C5-C6-C8-C9 98°; C3 on C5 axial; C6 on C5 equatorial; N16 on C15 axial; hydrogen bond O7-H···O23 2.12 Å,0.000
2,C1-O2-C3-O4 0°; O2-C3-C5-C6 110°; C3-C5-C6-O7 63°; C5-C6-O7-H28 -44°; C5-C6-C8-C9 -98°; C3 on C5 axial; C6 on C5 equatorial; N16 on C15 axial; hydrogen bond O7-H···O4 1.95 Å,0.028
3,C1-O2-C3-O4 -4°; O2-C3-C5-C6 -63°; C3-C5-C6-O7 -171°; C5-C6-O7-H28 46°; C5-C6-C8-C9 105°; hydrogen bond O7-H···O23 2.12 Å,0.268
4,C1-O2-C3-O4 0°; O2-C3-C5-C6 113°; C3-C5-C6-O7 59°; C5-C6-O7-H28 -37°; C5-C6-C8-C9 77°; hydrogen bond O7-H···O4 1.90 Å,0.288
5,C1-O2-C3-O4 3°; O2-C3-C5-C6 107°; C3-C5-C6-O7 179°; C5-C6-O7-H28 55°; C5-C6-C8-C9 100°,0.291

### COC(=O)[C@@]1([C@H](O)c2ccccc2)C[C@@H](NCC(N)=O)CCO1

conformer,shape,energy above the lowest (eV)
1,C1-O2-C3-O4 -2°; O2-C3-C5-C6 -64°; C3-C5-C6-O7 -49°; C5-C6-O7-H28 -173°; C5-C6-C8-C9 77°; C3 on C5 axial; C6 on C5 equatorial; N16 on C15 axial; hydrogen bond N19-H···O4 2.20 Å,0.000
2,C1-O2-C3-O4 -8°; O2-C3-C5-C6 -85°; C3-C5-C6-O7 171°; C5-C6-O7-H28 171°; C5-C6-C8-C9 84°; C3 on C5 axial; C6 on C5 equatorial; N16 on C15 axial,0.074
3,C1-O2-C3-O4 3°; O2-C3-C5-C6 -65°; C3-C5-C6-O7 -58°; C5-C6-O7-H28 -40°; C5-C6-C8-C9 -100°; C3 on C5 axial; C6 on C5 equatorial; N16 on C15 axial; hydrogen bond O7-H···O23 2.16 Å,0.141
4,C1-O2-C3-O4 -5°; O2-C3-C5-C6 -56°; C3-C5-C6-O7 81°; C5-C6-O7-H28 -55°; C5-C6-C8-C9 114°; C3 on C5 equatorial; C6 on C5 axial; N16 on C15 equatorial,0.160
5,C1-O2-C3-O4 -3°; O2-C3-C5-C6 -50°; C3-C5-C6-O7 81°; C5-C6-O7-H28 -66°; C5-C6-C8-C9 152°,0.258

### N#C/C=N/C(=O)CS

conformer,shape,energy above the lowest (eV)
1,C3-N4-C5-O6 74°; N4-C5-C7-S8 84°; C5-C7-S8-H12 67°,0.000
2,C3-N4-C5-O6 48°; N4-C5-C7-S8 63°; C5-C7-S8-H12 -74°,0.012
3,C3-N4-C5-O6 49°; N4-C5-C7-S8 160°; C5-C7-S8-H12 42°,0.042